Reaction enthalpies from bond strengths, calculated (gas phase, 298.15 K, bond dissociation enthalpies in kJ/mol, from a machine-learned potential, ±2 kJ/mol)

N=C(N)COC(F)(F)F + methane (C) → COC(F)(F)F + CC(=N)N; broken O-C in N=C(N)COC(F)(F)F 377.5, C-H in methane (C) 438.0; formed O-C in COC(F)(F)F 406.9, C-H in CC(=N)N 399.8; ΔH 815.5 - 806.7 = 8.8 kJ/mol

COC(=O)CC(=N)O + methane (C) → CCC(=N)O + methyl formate (COC=O); broken C-C in COC(=O)CC(=N)O 360.7, C-H in methane (C) 438.0; formed C-C in CCC(=N)O 347.9, C-H in methyl formate (COC=O) 415.9; ΔH 798.7 - 763.8 = 34.9 kJ/mol